# Conformers (computed, gas phase, atoms numbered as in the SMILES, hydrogens last, ±0.4 kJ/mol)

## N#C[C@@H]1C[C@@H](CCO)O[C@H]1Cl

conformer: shape | relative energy (kJ/mol)
- 1: C4-C5-C6-C7 175°; C5-C6-C7-O8 -75°; C6-C7-O8-H20 50°; hydrogen bond O8-H···O9 2.08 Å | 0.0
- 2: C4-C5-C6-C7 -75°; C5-C6-C7-O8 63°; C6-C7-O8-H20 178° | 2.0
- 3: C4-C5-C6-C7 59°; C5-C6-C7-O8 -77°; C6-C7-O8-H20 177° | 2.9
- 4: C4-C5-C6-C7 173°; C5-C6-C7-O8 57°; C6-C7-O8-H20 -88° | 3.0
- 5: C4-C5-C6-C7 70°; C5-C6-C7-O8 79°; C6-C7-O8-H20 -59°; hydrogen bond O8-H···O9 2.17 Å | 3.5

## N#C[C@@H]1C[C@H](CCO)O[C@H]1Cl

- 1: C4-C5-C6-C7 -58°; C5-C6-C7-O8 75°; C6-C7-O8-H20 -144° | 0.0
- 2: C4-C5-C6-C7 -176°; C5-C6-C7-O8 75°; C6-C7-O8-H20 -51°; hydrogen bond O8-H···O9 2.07 Å | 5.2
- 3: C4-C5-C6-C7 82°; C5-C6-C7-O8 -61°; C6-C7-O8-H20 -177° | 5.9
- 4: C4-C5-C6-C7 -176°; C5-C6-C7-O8 75°; C6-C7-O8-H20 -53°; hydrogen bond O8-H···O9 2.09 Å | 6.8
- 5: C4-C5-C6-C7 73°; C5-C6-C7-O8 60°; C6-C7-O8-H20 68° | 8.3

## N#C[C@@H]1C[C@@](CO)(S(N)(=O)=O)C[C@@]1(O)C#N

- 1: C4-C5-C6-O7 47°; C5-C6-O7-H22 58°; C4-C5-S8-N9 170°; C5-S8-N9-H23 -118°; C12-C13-O14-H27 -173°; hydrogen bond O7-H···O10 2.05 Å | 0.0
- 2: C4-C5-C6-O7 179°; C5-C6-O7-H22 180°; C4-C5-S8-N9 171°; C5-S8-N9-H23 -79°; C12-C13-O14-H27 -174°; hydrogen bond N9-H···O7 2.15 Å | 3.0
- 3: C4-C5-C6-O7 46°; C5-C6-O7-H22 62°; C4-C5-S8-N9 50°; C5-S8-N9-H23 121°; C12-C13-O14-H27 -174°; hydrogen bond O7-H···O10 2.11 Å | 3.4
- 4: C4-C5-C6-O7 45°; C5-C6-O7-H22 59°; C4-C5-S8-N9 -72°; C5-S8-N9-H23 107°; C12-C13-O14-H27 -174° | 7.1
- 5: C4-C5-C6-O7 -65°; C5-C6-O7-H22 174°; C4-C5-S8-N9 171°; C5-S8-N9-H23 119°; C12-C13-O14-H27 -28°; hydrogen bond O14-H···O7 1.88 Å | 10.5